Calculated conformers of CN(C)[C@@H]1CC[C@@H]2CCCC[C@H]2C1 (gas phase, atoms numbered as in the SMILES, hydrogens last, ±0.1 kcal/mol)

conformer	shape	ΔE (kcal/mol)
1	C1-N2-C4-C5 179°; N2 on C4 axial; C8 on C7 equatorial; C11 on C12 equatorial; C6 on C7 equatorial; C13 on C12 equatorial	0.00
2	C1-N2-C4-C5 75°; N2 on C4 axial; C8 on C7 equatorial; C11 on C12 equatorial; C6 on C7 equatorial; C13 on C12 equatorial	4.54
3	C1-N2-C4-C5 -73°; N2 on C4 axial; C8 on C7 equatorial; C11 on C12 equatorial; C6 on C7 equatorial; C13 on C12 equatorial	4.59
4	C1-N2-C4-C5 -61°	5.60